## Calculated deprotonation enthalpies (isolated molecules, 298.15 K, from a machine-learned potential, ±2 kJ/mol)

### CCc1ccncc1C(N)=O

| ion formed | atom | deprotonation enthalpy (kJ/mol) |
| --- | --- | --- |
| CCc1ccncc1C([NH-])=O | N | 1466.2 |

### CCc1ccncc1CN

| ion formed | atom | deprotonation enthalpy (kJ/mol) |
| --- | --- | --- |
| CCc1ccncc1C[NH-] | N | 1610.8 |

### CCc1ccncc1CO

| ion formed | atom | deprotonation enthalpy (kJ/mol) |
| --- | --- | --- |
| CCc1ccncc1C[O-] | O | 1525.8 |

### CCc1ccncc1N

| ion formed | atom | deprotonation enthalpy (kJ/mol) |
| --- | --- | --- |
| CCc1ccncc1[NH-] | N | 1506.1 |